# Conformers, calculated (gas phase, atoms numbered as in the SMILES, hydrogens last, machine-learned potential, ±0.4 kJ/mol)

## NC(=O)CNC(=O)NCBr

conformer: shape | relative energy (kJ/mol)
1: H11-N1-C2-O3 177°; N1-C2-C4-N5 67°; C2-C4-N5-C6 -81°; C4-N5-C6-O7 -1°; N5-C6-N8-C9 2°; hydrogen bond N1-H···O7 2.02 Å | 0.0
2: H11-N1-C2-O3 173°; N1-C2-C4-N5 72°; C2-C4-N5-C6 -80°; C4-N5-C6-O7 -4°; N5-C6-N8-C9 168°; hydrogen bond N1-H···O7 2.06 Å | 0.0
3: H11-N1-C2-O3 3°; N1-C2-C4-N5 -172°; C2-C4-N5-C6 -161°; C4-N5-C6-O7 -9°; N5-C6-N8-C9 165° | 0.9
4: H11-N1-C2-O3 -2°; N1-C2-C4-N5 172°; C2-C4-N5-C6 167°; C4-N5-C6-O7 6°; N5-C6-N8-C9 8° | 4.6

18
NC(=O)CNC(=O)NCBr conformer 1, 0.0 kJ/mol
N 2.459 0.907 0.012
C 2.073 0.298 -1.131
O 2.418 0.652 -2.243
C 1.153 -0.905 -0.928
N -0.156 -0.556 -0.402
C -0.314 -0.348 0.933
O 0.587 -0.446 1.753
N -1.602 -0.053 1.339
C -2.726 -0.001 0.507
Br -2.816 1.613 -0.673
H 2.099 0.591 0.900
H 3.013 1.740 -0.058
H 1.022 -1.374 -1.898
H 1.611 -1.612 -0.240
H -0.786 -0.079 -1.027
H -1.651 0.355 2.257
H -2.751 -0.829 -0.191
H -3.635 0.049 1.091

18
NC(=O)CNC(=O)NCBr conformer 2, 0.0 kJ/mol
N -2.497 0.185 0.651
C -1.840 -0.260 1.746
O -2.158 0.010 2.890
C -0.636 -1.147 1.440
N 0.487 -0.404 0.898
C 0.511 -0.062 -0.420
O -0.340 -0.415 -1.221
N 1.581 0.739 -0.785
C 1.839 0.934 -2.160
Br 2.875 -0.540 -2.975
H -2.120 0.007 -0.267
H -3.245 0.841 0.781
H -0.329 -1.610 2.372
H -0.904 -1.917 0.720
H 1.037 0.137 1.542
H 2.386 0.722 -0.182
H 2.445 1.815 -2.323
H 0.908 0.965 -2.708

18
NC(=O)CNC(=O)NCBr conformer 3, 0.9 kJ/mol
N 0.554 0.869 -3.585
C 0.727 0.166 -2.443
O 1.474 -0.791 -2.358
C -0.088 0.657 -1.262
N 0.336 -0.065 -0.095
C -0.477 -0.091 0.995
O -1.476 0.593 1.101
N -0.073 -0.983 1.983
C -0.650 -0.867 3.262
Br 0.189 0.543 4.380
H 1.025 0.561 -4.416
H -0.093 1.631 -3.639
H 0.053 1.731 -1.134
H -1.150 0.494 -1.463
H 0.971 -0.826 -0.289
H 0.889 -1.278 1.953
H -1.686 -0.570 3.172
H -0.525 -1.774 3.837

18
NC(=O)CNC(=O)NCBr conformer 4, 4.6 kJ/mol
N 1.402 1.654 2.699
C 1.209 1.084 1.488
O 2.065 1.049 0.625
C -0.163 0.470 1.286
N -0.284 0.078 -0.092
C -1.324 -0.730 -0.432
O -2.211 -1.043 0.341
N -1.359 -1.142 -1.757
C -0.348 -0.919 -2.698
Br 1.295 -2.030 -2.434
H 2.304 2.038 2.911
H 0.685 1.659 3.399
H -0.275 -0.387 1.956
H -0.941 1.187 1.553
H 0.598 0.030 -0.583
H -1.987 -1.914 -1.901
H -0.682 -1.182 -3.693
H 0.018 0.100 -2.669

## O=C(O)CC(=O)O/N=C\CO

1: O1-C2-O3-H12 0°; O1-C2-C4-C5 -16°; C2-C4-C5-O6 -110°; C4-C5-O7-N8 179°; C5-O7-N8-C9 154°; hydrogen bond O11-H···O1 2.00 Å | 0.0
2: O1-C2-O3-H12 0°; O1-C2-C4-C5 3°; C2-C4-C5-O6 110°; C4-C5-O7-N8 -9°; C5-O7-N8-C9 137°; hydrogen bond O11-H···O1 2.09 Å | 1.9
3: O1-C2-O3-H12 0°; O1-C2-C4-C5 -11°; C2-C4-C5-O6 113°; C4-C5-O7-N8 -2°; C5-O7-N8-C9 173° | 2.7

18
O=C(O)CC(=O)O/N=C\CO conformer 1, 0.0 kJ/mol
O 1.072 -1.557 0.337
C 2.015 -0.866 0.049
O 3.277 -1.195 0.354
C 1.964 0.459 -0.668
C 0.640 0.686 -1.358
O 0.476 0.683 -2.539
O -0.317 0.875 -0.415
N -1.606 1.131 -0.985
C -2.495 0.758 -0.152
C -2.256 0.085 1.178
O -1.764 -1.226 1.028
H 3.239 -2.040 0.822
H 2.757 0.500 -1.408
H 2.143 1.238 0.074
H -3.503 0.949 -0.501
H -1.585 0.707 1.774
H -3.202 0.003 1.706
H -0.855 -1.189 0.704

18
O=C(O)CC(=O)O/N=C\CO conformer 2, 1.9 kJ/mol
O -0.161 1.549 0.320
C -1.313 1.195 0.302
O -2.296 1.938 -0.222
C -1.853 -0.096 0.858
C -0.778 -0.914 1.530
O -0.716 -1.088 2.711
O 0.190 -1.446 0.741
N -0.073 -1.323 -0.662
C 0.986 -0.979 -1.282
C 2.301 -0.533 -0.711
O 2.444 0.850 -0.976
H -1.890 2.751 -0.551
H -2.610 0.134 1.604
H -2.315 -0.647 0.041
H 0.848 -0.903 -2.355
H 2.361 -0.757 0.351
H 3.115 -1.037 -1.228
H 1.759 1.305 -0.472

18
O=C(O)CC(=O)O/N=C\CO conformer 3, 2.7 kJ/mol
O -0.341 2.420 -0.269
C 0.547 2.234 0.516
O 0.684 2.928 1.660
C 1.670 1.245 0.350
C 1.418 0.302 -0.796
O 2.059 0.268 -1.801
O 0.386 -0.588 -0.669
N -0.279 -0.516 0.584
C -1.308 -1.268 0.559
C -1.768 -2.093 -0.614
O -0.826 -3.074 -0.989
H -0.043 3.562 1.684
H 1.807 0.707 1.285
H 2.582 1.790 0.117
H -1.860 -1.267 1.491
H -2.677 -2.623 -0.344
H -1.997 -1.416 -1.441
H -0.053 -2.611 -1.322

## C=C/C=C(/C(=O)COC)[C@H]1CO1

1: C1-C2-C3-C4 -179°; C3-C4-C5-O6 -171°; C4-C5-C7-O8 50°; C5-C7-O8-C9 64°; C3-C4-C10-C11 -99° | 0.0
2: C1-C2-C3-C4 -178°; C3-C4-C5-O6 177°; C4-C5-C7-O8 -54°; C5-C7-O8-C9 -64°; C3-C4-C10-C11 -93° | 0.8
3: C1-C2-C3-C4 179°; C3-C4-C5-O6 -19°; C4-C5-C7-O8 -42°; C5-C7-O8-C9 164°; C3-C4-C10-C11 68° | 1.1
4: C1-C2-C3-C4 180°; C3-C4-C5-O6 -21°; C4-C5-C7-O8 -46°; C5-C7-O8-C9 -70°; C3-C4-C10-C11 64° | 2.0